Conformers (computed, gas phase, atoms numbered as in the SMILES, hydrogens last, ±0.1 kcal/mol):

c1nnc(CCCc2c[nH]nc2O[C@@H]2CC[C@H]3CCCC[C@@H]3S2)[nH]1:

conformer  shape                                                                                       ΔE (kcal/mol)
1          N3-C4-C5-C6 95°; C4-C5-C6-C7 68°; C5-C6-C7-C8 60°; C6-C7-C8-C9 67°; N11-C12-O13-C14 25°     0.00
2          N3-C4-C5-C6 41°; C4-C5-C6-C7 79°; C5-C6-C7-C8 -62°; C6-C7-C8-C9 -84°; N11-C12-O13-C14 -1°   1.25
3          N3-C4-C5-C6 74°; C4-C5-C6-C7 87°; C5-C6-C7-C8 -54°; C6-C7-C8-C9 122°; N11-C12-O13-C14 -1°   2.37
4          N3-C4-C5-C6 103°; C4-C5-C6-C7 99°; C5-C6-C7-C8 -62°; C6-C7-C8-C9 110°; N11-C12-O13-C14 -5°  2.58
5          N3-C4-C5-C6 104°; C4-C5-C6-C7 -69°; C5-C6-C7-C8 172°; C6-C7-C8-C9 99°; N11-C12-O13-C14 28°  2.93

c1nnc(CCc2ccc3cnnnc3c2)[nH]1:

conformer  shape                                                ΔE (kcal/mol)
1          N3-C4-C5-C6 68°; C4-C5-C6-C7 56°; C5-C6-C7-C8 -90°   0.00
2          N3-C4-C5-C6 -34°; C4-C5-C6-C7 -65°; C5-C6-C7-C8 96°  0.08
3          N3-C4-C5-C6 87°; C4-C5-C6-C7 66°; C5-C6-C7-C8 84°    1.27
4          N3-C4-C5-C6 -6°; C4-C5-C6-C7 178°; C5-C6-C7-C8 -83°  1.76

c1nnc(CO[C@@H]2CCS[C@@H]3NCCC[C@@H]23)s1:

conformer  shape                                                                                                                                                                  ΔE (kcal/mol)
1          N3-C4-C5-O6 -139°; C4-C5-O6-C7 93°; C5-O6-C7-C8 -68°; O6 on C7 equatorial; N12 on C11 equatorial; C15 on C16 equatorial; S10 on C11 equatorial; C7 on C16 equatorial   0.00
2          N3-C4-C5-O6 164°; C4-C5-O6-C7 179°; C5-O6-C7-C8 -81°; O6 on C7 equatorial; N12 on C11 equatorial; C15 on C16 equatorial; S10 on C11 equatorial; C7 on C16 equatorial   0.09
3          N3-C4-C5-O6 156°; C4-C5-O6-C7 165°; C5-O6-C7-C8 61°; O6 on C7 equatorial; N12 on C11 equatorial; C15 on C16 equatorial; S10 on C11 equatorial; C7 on C16 equatorial    0.92
4          N3-C4-C5-O6 -159°; C4-C5-O6-C7 -177°; C5-O6-C7-C8 67°; O6 on C7 equatorial; N12 on C11 equatorial; C15 on C16 equatorial; S10 on C11 equatorial; C7 on C16 equatorial  1.09
5          N3-C4-C5-O6 -88°; C4-C5-O6-C7 -83°; C5-O6-C7-C8 -89°; O6 on C7 equatorial; N12 on C11 equatorial; C15 on C16 equatorial; S10 on C11 equatorial; C7 on C16 equatorial   1.38

c1nnc(/N=N/C2CCCCCC2)[nH]1:

conformer  shape                                 ΔE (kcal/mol)
1          N3-C4-N5-N6 -180°; N5-N6-C7-C8 104°   0.00
2          N3-C4-N5-N6 179°; N5-N6-C7-C8 105°    0.32
3          N3-C4-N5-N6 179°; N5-N6-C7-C8 73°     1.64
4          N3-C4-N5-N6 180°; N5-N6-C7-C8 -68°    1.87
5          N3-C4-N5-N6 -179°; N5-N6-C7-C8 -126°  3.29